A relaxed molecule: calculated positions (Å); atoms in the order of the SMILES, hydrogens last

Positions:
C1 -1.609 1.694 1.360
C2 -0.572 0.622 1.667
C3 0.824 1.081 1.268
C4 -0.926 -0.723 1.015
C5 -1.036 -0.650 -0.485
C6 -0.186 -1.208 -1.303
C7 0.677 -1.773 -2.106
C8 1.903 -1.066 -2.577
F9 1.986 0.184 -2.123
F10 3.013 -1.710 -2.187
F11 1.945 -1.011 -3.916
H12 -1.403 2.602 1.925
H13 -2.616 1.360 1.615
H14 -1.597 1.959 0.302
H15 -0.578 0.444 2.747
H16 1.574 0.331 1.517
H17 1.086 2.006 1.781
H18 0.881 1.264 0.194
H19 -1.883 -1.069 1.414
H20 -0.172 -1.464 1.281
H21 -1.859 -0.091 -0.913
H22 0.551 -2.782 -2.477

Bonds of each atom but hydrogen, with their lengths:
C1: C2 1.523, H12 1.089, H13 1.091, H14 1.091
C2: C1 1.523, C3 1.523, C4 1.536, H15 1.095
C3: C2 1.523, H16 1.089, H17 1.090, H18 1.091
C4: C2 1.536, C5 1.506, H19 1.093, H20 1.090
C5: C4 1.506, C6 1.305, H21 1.083
C6: C5 1.305, C7 1.307
C7: C6 1.307, C8 1.492, H22 1.082
C8: C7 1.492, F9 1.332, F10 1.341, F11 1.341
F9: C8 1.332
F10: C8 1.341
F11: C8 1.341

Double bonds: C5=C6, C6=C7

SMILES: CC(C)CC=C=CC(F)(F)F